# Conformers (calculated, gas phase, atoms numbered as in the SMILES, hydrogens last, machine-learned potential, ±0.1 kcal/mol)

## C=C/C=C(/C(=O)C=O)c1ccc(C#N)cc1

| conformer | shape | ΔE (kcal/mol) |
| --- | --- | --- |
| 1 | C1-C2-C3-C4 177°; C3-C4-C5-O6 -168°; C4-C5-C7-O8 22°; C3-C4-C9-C10 -58° | 0.00 |
| 2 | C1-C2-C3-C4 178°; C3-C4-C5-O6 -19°; C4-C5-C7-O8 -22°; C3-C4-C9-C10 -59° | 1.26 |
| 3 | C1-C2-C3-C4 -31°; C3-C4-C5-O6 -166°; C4-C5-C7-O8 22°; C3-C4-C9-C10 -63° | 4.09 |

## C=C/C=C(\C(=O)C=O)c1ccc(C#N)cc1

| conformer | shape | ΔE (kcal/mol) |
| --- | --- | --- |
| 1 | C1-C2-C3-C4 -180°; C3-C4-C5-O6 -40°; C4-C5-C7-O8 -15°; C3-C4-C9-C10 140° | 0.00 |
| 2 | C1-C2-C3-C4 -43°; C3-C4-C5-O6 129°; C4-C5-C7-O8 -18°; C3-C4-C9-C10 40° | 2.49 |
| 3 | C1-C2-C3-C4 -43°; C3-C4-C5-O6 139°; C4-C5-C7-O8 -31°; C3-C4-C9-C10 -33° | 2.59 |

## O=C(CCF)O/N=C/Oc1ccccc1

| conformer | shape | ΔE (kcal/mol) |
| --- | --- | --- |
| 1 | O1-C2-C3-C4 1°; C2-C3-C4-F5 180°; O1-C2-O6-N7 179°; C2-O6-N7-C8 179°; N7-C8-O9-C10 0° | 0.00 |
| 2 | O1-C2-C3-C4 -3°; C2-C3-C4-F5 179°; O1-C2-O6-N7 2°; C2-O6-N7-C8 -169°; N7-C8-O9-C10 -2° | 0.58 |
| 3 | O1-C2-C3-C4 -1°; C2-C3-C4-F5 180°; O1-C2-O6-N7 -1°; C2-O6-N7-C8 178°; N7-C8-O9-C10 -1° | 0.60 |
| 4 | O1-C2-C3-C4 10°; C2-C3-C4-F5 74°; O1-C2-O6-N7 176°; C2-O6-N7-C8 177°; N7-C8-O9-C10 0° | 0.72 |
| 5 | O1-C2-C3-C4 11°; C2-C3-C4-F5 75°; O1-C2-O6-N7 177°; C2-O6-N7-C8 -179°; N7-C8-O9-C10 1° | 0.74 |

## O=C(CCF)O/N=C\Oc1ccccc1

| conformer | shape | ΔE (kcal/mol) |
| --- | --- | --- |
| 1 | O1-C2-C3-C4 -4°; C2-C3-C4-F5 -179°; O1-C2-O6-N7 -2°; C2-O6-N7-C8 174°; N7-C8-O9-C10 -167° | 0.00 |
| 2 | O1-C2-C3-C4 -34°; C2-C3-C4-F5 -71°; O1-C2-O6-N7 -3°; C2-O6-N7-C8 175°; N7-C8-O9-C10 169° | 0.09 |
| 3 | O1-C2-C3-C4 0°; C2-C3-C4-F5 180°; O1-C2-O6-N7 180°; C2-O6-N7-C8 178°; N7-C8-O9-C10 -179° | 0.87 |
| 4 | O1-C2-C3-C4 -18°; C2-C3-C4-F5 -72°; O1-C2-O6-N7 -7°; C2-O6-N7-C8 134°; N7-C8-O9-C10 -35° | 0.88 |
| 5 | O1-C2-C3-C4 -139°; C2-C3-C4-F5 177°; O1-C2-O6-N7 -3°; C2-O6-N7-C8 174°; N7-C8-O9-C10 170° | 1.02 |